## Conformers (computed, gas phase, atoms numbered as in the SMILES, hydrogens last, ±0.4 kJ/mol)

### C=C[C@H]1C[N@@]1SC

conformer,shape,energy above the lowest (kJ/mol)
1,C1-C2-C3-C4 153°; C4-N5-S6-C7 165°,0.0
2,C1-C2-C3-C4 153°; C4-N5-S6-C7 -123°,1.7
3,C1-C2-C3-C4 153°; C4-N5-S6-C7 -128°,1.7
4,C1-C2-C3-C4 37°; C4-N5-S6-C7 174°,8.4

16
C=C[C@H]1C[N@@]1SC conformer 1, 0.0 kJ/mol
C 1.6534 0.5053 -1.8033
C 1.2803 0.1982 -0.5602
C 0.4446 -0.9714 -0.2490
C 0.5274 -1.6327 1.0771
N -0.6873 -0.8974 0.7252
S -0.8898 0.5641 1.6260
C -2.1414 1.2872 0.5722
H 2.2796 1.3618 -2.0034
H 1.3476 -0.0984 -2.6477
H 1.5915 0.8181 0.2699
H 0.1785 -1.5862 -1.0995
H 1.1923 -1.1757 1.8012
H 0.4045 -2.7024 1.1658
H -2.9797 0.6020 0.4748
H -1.7298 1.5237 -0.4065
H -2.4717 2.2039 1.0573

16
C=C[C@H]1C[N@@]1SC conformer 2, 1.7 kJ/mol
C -0.3076 2.8538 0.7706
C -0.2711 1.5259 0.8785
C 0.8221 0.7086 0.3245
C 1.1550 -0.5994 0.9508
N 0.5377 -0.5603 -0.3765
S -1.1217 -1.0247 -0.4990
C -0.8799 -2.3376 -1.6926
H 0.4722 3.3931 0.2496
H -1.1130 3.4304 1.1999
H -1.0642 1.0006 1.3985
H 1.6197 1.2714 -0.1456
H 0.5296 -0.9204 1.7744
H 2.1792 -0.9448 0.9661
H -1.8717 -2.7059 -1.9501
H -0.3938 -1.9429 -2.5803
H -0.2925 -3.1479 -1.2687

16
C=C[C@H]1C[N@@]1SC conformer 3, 1.7 kJ/mol
C 2.2166 -0.4548 1.8892
C 1.5995 -0.1786 0.7409
C 0.4976 0.7927 0.6353
C 0.2586 1.4924 -0.6566
N -0.6962 0.4916 -0.1810
S -0.7338 -1.0302 -0.9952
C -2.4982 -1.0631 -1.3005
H 3.0325 -1.1605 1.9315
H 1.9186 0.0227 2.8131
H 1.9092 -0.6720 -0.1735
H 0.2524 1.3105 1.5546
H 0.8936 1.2112 -1.4876
H -0.1101 2.5086 -0.6622
H -2.7965 -0.2362 -1.9391
H -3.0410 -1.0297 -0.3601
H -2.7027 -2.0045 -1.8085

16
C=C[C@H]1C[N@@]1SC conformer 4, 8.4 kJ/mol
C -2.2666 0.9939 -0.4297
C -1.4664 0.1966 0.2749
C -0.6531 -0.8958 -0.3035
C 0.0004 -0.7639 -1.6225
N 0.8314 -0.7862 -0.4116
S 1.5441 0.7443 -0.0479
C 2.2713 0.2732 1.5182
H -2.3512 0.9017 -1.5038
H -2.8564 1.7591 0.0534
H -1.4118 0.3115 1.3518
H -0.9310 -1.8928 0.0185
H 0.1215 -1.6209 -2.2693
H -0.1090 0.1895 -2.1257
H 2.9276 -0.5822 1.3824
H 2.8481 1.1294 1.8637
H 1.5010 0.0427 2.2511

### CC(=O)O[C@H](Cc1ccc(N)cc1)c1cccs1

conformer,shape,energy above the lowest (kJ/mol)
1,C1-C2-O4-C5 -178°; C2-O4-C5-C6 -83°; O4-C5-C6-C7 176°; C5-C6-C7-C8 -82°; C9-C10-N11-H27 27°,0.0
2,C1-C2-O4-C5 -175°; C2-O4-C5-C6 -156°; O4-C5-C6-C7 175°; C5-C6-C7-C8 -83°; C9-C10-N11-H27 -156°,1.0
3,C1-C2-O4-C5 -180°; C2-O4-C5-C6 -150°; O4-C5-C6-C7 61°; C5-C6-C7-C8 84°; C9-C10-N11-H27 27°,1.5
4,C1-C2-O4-C5 -180°; C2-O4-C5-C6 -83°; O4-C5-C6-C7 176°; C5-C6-C7-C8 96°; C9-C10-N11-H27 27°,3.2
5,C1-C2-O4-C5 178°; C2-O4-C5-C6 -78°; O4-C5-C6-C7 -56°; C5-C6-C7-C8 -85°; C9-C10-N11-H27 -26°,4.3